Geometry and vibrations (calculated, gas phase, Å, at the energy minimum):

C1C[C@H]2CCSCC[C@H]2C1, C9H16S

Frequencies (harmonic, cm-1): 31, 120, 218, 220, 241, 248, 320, 351, 405, 487, 496, 551, 580, 650, 722, 725, 818, 867, 875, 920, 934, 946, 949, 969, 1020, 1024, 1050, 1061, 1088, 1096, 1146, 1170, 1173, 1204, 1233, 1243, 1258, 1268, 1308, 1313, 1316, 1325, 1339, 1352, 1353, 1367, 1380, 1393, 1403, 1464, 1471, 1478, 1491, 1492, 1498, 1514, 3005, 3014, 3016, 3022, 3023, 3028, 3031, 3035, 3038, 3066, 3072, 3091, 3092, 3093, 3094, 3102
Zero-point energy: 621 kJ/mol
Entropy at 298.15 K (vibrations below 60 cm^-1 counted as 60): 397.8 J/(mol K)
Rotational constants (GHz): 2.258, 0.788, 0.625

26
C9H16S
H -0.067 2.521 -0.820
C 1.568 -1.304 0.511
H 1.665 -2.209 1.110
C 2.438 -0.147 0.987
C -0.440 1.493 -0.785
C -2.246 -1.216 -0.346
C -0.751 -1.502 -0.462
H -0.598 -2.568 -0.269
H -2.528 -1.060 0.698
C 1.814 1.031 0.250
H -2.822 -2.068 -0.710
H -0.180 1.038 -1.744
C 0.297 0.799 0.355
H -0.422 -1.325 -1.489
H 3.496 -0.283 0.769
H 2.109 2.006 0.637
H -2.243 1.674 0.406
H -2.357 2.405 -1.187
H 1.844 -1.559 -0.517
C 0.133 -0.748 0.524
H 2.110 0.992 -0.803
H 2.331 -0.015 2.066
H -0.283 -0.924 1.520
S -2.861 0.155 -1.342
C -1.959 1.549 -0.642
H -0.048 1.265 1.283

N#CC1=C[C@H]2C=CC[C@@H]1C2, C9H9N

Frequencies (harmonic, cm-1): 97, 144, 245, 298, 374, 406, 466, 498, 540, 568, 621, 675, 718, 819, 849, 868, 872, 925, 933, 968, 974, 991, 1033, 1055, 1074, 1142, 1151, 1194, 1210, 1262, 1267, 1305, 1326, 1333, 1351, 1375, 1410, 1475, 1496, 1642, 1676, 2269, 3024, 3059, 3063, 3101, 3112, 3122, 3165, 3188, 3218
Zero-point energy: 412 kJ/mol
Entropy at 298.15 K (vibrations below 60 cm^-1 counted as 60): 361.7 J/(mol K)
Rotational constants (GHz): 2.589, 1.146, 1.045

19
C9H9N
H -1.305 1.297 1.536
C -1.317 -0.948 0.030
H 2.680 -0.994 -0.201
C -0.164 1.072 -0.295
H -0.849 -1.088 2.172
C -1.671 0.110 -2.169
N -2.079 0.197 -3.251
C 1.702 -0.599 0.042
C 0.930 -1.229 0.933
C -0.366 0.851 1.209
H 0.455 1.237 1.811
C 1.268 0.655 -0.672
H -1.881 -1.852 -0.146
H 1.957 1.467 -0.426
H 1.263 -2.141 1.411
H 1.346 0.507 -1.753
C -0.450 -0.682 1.246
C -1.147 0.053 -0.847
H -0.373 2.087 -0.628

COC(=O)[C@H]1C[C@@H]1C(=O)OC, C7H10O4

Frequencies (harmonic, cm-1): 35, 61, 90, 111, 152, 154, 195, 195, 217, 311, 312, 355, 397, 452, 675, 692, 770, 773, 856, 878, 908, 940, 972, 1024, 1064, 1082, 1092, 1128, 1146, 1186, 1186, 1209, 1212, 1227, 1233, 1264, 1378, 1442, 1475, 1481, 1497, 1497, 1507, 1508, 1509, 1782, 1792, 3067, 3067, 3149, 3150, 3159, 3182, 3182, 3221, 3222, 3265
Zero-point energy: 443 kJ/mol
Entropy at 298.15 K (vibrations below 60 cm^-1 counted as 60): 443.3 J/(mol K)
Rotational constants (GHz): 2.620, 0.492, 0.480

21
C7H10O4
O 2.192 1.314 -0.459
C -1.797 -0.428 -0.434
H 4.120 1.230 1.281
H 4.208 -0.338 2.133
C -3.126 -2.021 -1.498
O 2.374 0.115 1.434
H -0.102 0.068 1.560
H -1.524 1.947 0.784
C 3.797 0.192 1.282
C 1.682 0.735 0.469
H 4.102 -0.276 0.351
O -2.004 -1.131 -1.556
H -0.088 0.440 -1.502
C 0.223 0.616 0.690
H -4.045 -1.459 -1.358
H -0.126 2.576 -0.247
H -3.008 -2.722 -0.676
C -0.620 0.460 -0.565
O -2.487 -0.518 0.552
H -3.133 -2.540 -2.449
C -0.637 1.742 0.207

COC(=O)[C@@H]1C[C@@H]1C(=O)OC, C7H10O4

Frequencies (harmonic, cm-1): 38, 54, 86, 130, 148, 159, 172, 214, 231, 312, 342, 352, 415, 521, 579, 680, 742, 818, 830, 849, 877, 927, 975, 1027, 1058, 1078, 1100, 1128, 1135, 1186, 1186, 1205, 1217, 1224, 1246, 1300, 1401, 1435, 1480, 1481, 1496, 1497, 1500, 1506, 1509, 1785, 1792, 3066, 3067, 3150, 3150, 3159, 3180, 3182, 3190, 3218, 3259
Zero-point energy: 443 kJ/mol
Entropy at 298.15 K (vibrations below 60 cm^-1 counted as 60): 445.7 J/(mol K)
Rotational constants (GHz): 1.841, 0.766, 0.658

21
C7H10O4
H -1.905 -1.178 -2.541
H 1.571 -2.496 2.599
C -0.217 1.581 -0.215
H 1.132 -2.681 0.877
C -2.525 -0.319 -2.300
C -1.050 0.445 -0.668
C 1.761 -2.152 1.589
O -1.714 0.747 -1.791
H -0.276 2.471 -0.821
O -1.127 -0.622 -0.109
C 0.020 1.725 1.270
H -2.998 0.076 -3.191
O 1.423 -0.761 1.586
C 1.599 -0.162 0.405
H 1.916 1.954 0.143
H -0.447 0.976 1.891
H -3.270 -0.610 -1.565
O 2.111 -0.688 -0.550
H 0.063 2.727 1.668
C 1.131 1.259 0.403
H 2.805 -2.291 1.322

CC(=O)c1cccc(/C=C/[C@H]2CO[C@H]3CCC[C@H]4CCC[C@]43C2)c1, C22H28O2

Frequencies (harmonic, cm-1): 4, 27, 36, 44, 79, 88, 100, 130, 151, 175, 183, 199, 205, 215, 244, 273, 286, 314, 341, 349, 373, 376, 410, 415, 428, 442, 466, 488, 498, 514, 535, 556, 595, 618, 631, 638, 698, 707, 716, 731, 769, 788, 812, 828, 836, 859, 879, 891, 901, 910, 910, 924, 932, 937, 942, 966, 992, 994, 998, 1003, 1012, 1016, 1023, 1032, 1047, 1052, 1075, 1083, 1100, 1104, 1105, 1118, 1133, 1142, 1164, 1184, 1189, 1191, 1219, 1222, 1228, 1236, 1256, 1264, 1272, 1284, 1294, 1301, 1303, 1312, 1320, 1334, 1338, 1346, 1348, 1353, 1358, 1370, 1372, 1380, 1389, 1393, 1396, 1398, 1412, 1426, 1475, 1478, 1484, 1488, 1489, 1497, 1498, 1505, 1512, 1516, 1516, 1528, 1627, 1648, 1705, 1745, 2912, 2980, 2997, 3015, 3019, 3022, 3027, 3047, 3049, 3051, 3062, 3067, 3069, 3077, 3080, 3087, 3098, 3100, 3108, 3118, 3131, 3149, 3161, 3166, 3175, 3194, 3203, 3210
Zero-point energy: 1198 kJ/mol
Entropy at 298.15 K (vibrations below 60 cm^-1 counted as 60): 626.5 J/(mol K)
Rotational constants (GHz): 0.456, 0.118, 0.105

52
C22H28O2
C -0.016 5.117 -0.775
C -1.723 -2.799 -2.316
H 0.417 -0.338 -0.438
C -1.859 -0.500 1.346
H -1.901 -4.859 -1.737
H -0.260 0.849 1.985
H -3.695 -1.372 0.660
C 0.143 -4.250 -1.454
C -1.900 -2.261 -0.915
H -1.019 -4.626 -3.234
C -0.616 -2.246 -0.087
C 1.809 -1.985 0.005
H -2.603 -2.936 -0.396
H 3.962 5.848 0.507
H 2.125 -4.157 0.238
H 3.015 6.511 1.832
H 2.624 -2.043 -0.715
C 0.839 3.096 0.926
H -0.565 -4.326 0.578
H -1.662 3.821 -1.225
H 1.723 6.197 -0.144
H -2.336 -0.457 2.333
C 3.632 5.665 1.530
H 2.160 -1.351 0.819
C -1.004 -1.785 1.328
H 1.218 2.325 1.582
C -0.753 3.947 -0.652
C 2.844 4.382 1.609
C -0.344 2.920 0.208
C -1.166 1.707 0.305
C -1.167 -4.218 -2.234
H 1.381 -3.386 1.625
H -0.115 -1.637 1.946
H -2.690 -2.786 -2.820
H -1.585 -2.586 1.796
C 0.024 -3.649 -0.049
H -3.511 0.327 0.207
H -1.924 1.602 -0.463
H -1.053 -2.155 -2.887
H 0.589 -1.499 -1.729
H -0.352 5.897 -1.443
O -2.500 -0.974 -0.964
H 4.494 5.586 2.183
C 1.585 4.267 0.810
O 3.221 3.462 2.307
H 0.905 -3.702 -2.014
C 0.538 -1.396 -0.646
C -2.978 -0.615 0.319
C 1.153 5.285 -0.043
H 0.508 -5.276 -1.365
C 1.416 -3.385 0.536
C -1.030 0.747 1.225